Conformers of CS(=O)(=O)[C@H](C=O)CS (calculated, gas phase, atoms numbered as in the SMILES, hydrogens last, machine-learned potential, ±0.1 kcal/mol)

conformer: shape | relative energy (kcal/mol)
- 1: C1-S2-C5-C6 65°; S2-C5-C6-O7 -112°; S2-C5-C8-S9 -166°; C5-C8-S9-H17 -73° | 0.00
- 2: C1-S2-C5-C6 -67°; S2-C5-C6-O7 89°; S2-C5-C8-S9 176°; C5-C8-S9-H17 66° | 0.36
- 3: C1-S2-C5-C6 67°; S2-C5-C6-O7 -100°; S2-C5-C8-S9 -166°; C5-C8-S9-H17 75° | 0.81
- 4: C1-S2-C5-C6 54°; S2-C5-C6-O7 -141°; S2-C5-C8-S9 69°; C5-C8-S9-H17 70° | 1.03
- 5: C1-S2-C5-C6 -71°; S2-C5-C6-O7 91°; S2-C5-C8-S9 -88°; C5-C8-S9-H17 65° | 1.35